## Geometry, computed (isolated molecules, Å, at the energy minimum)

### CCO[C@H](N[C@H]1CO[C@@H](B(O)O)C[C@H]1S(C)(=O)=O)[C@@H]1CCOCO1, C13H26BNO8S

50
C13H26BNO8S
C -0.5627 4.2479 -0.6882
C 0.3874 3.1198 -0.3732
O 0.2135 2.1204 -1.3787
C 0.6834 0.8322 -1.0691
N -0.0216 0.2589 0.0587
C -1.4087 -0.0884 -0.2259
C -1.5397 -1.3520 -1.0772
O -1.0010 -2.4740 -0.3964
C -1.7238 -2.7760 0.8054
B -1.0963 -4.1071 1.3950
O -1.5204 -4.5393 2.6093
O -0.1532 -4.7896 0.7004
C -1.6782 -1.5979 1.7780
C -2.1823 -0.3462 1.0669
S -2.3131 1.0783 2.1448
C -0.8059 1.1785 3.0588
O -2.4119 2.2468 1.3149
O -3.3604 0.7778 3.0807
C 2.1837 0.8122 -0.7505
C 3.0417 1.3255 -1.9003
C 3.1882 0.2608 -2.9734
O 3.6400 -0.9554 -2.3905
C 2.7264 -1.3914 -1.4340
O 2.6006 -0.4981 -0.3533
H -0.4256 5.0595 0.0254
H -0.3807 4.6319 -1.6906
H -1.5896 3.8983 -0.6173
H 0.1653 2.6981 0.6063
H 1.4236 3.4734 -0.3813
H 0.4936 0.2824 -1.9983
H 0.4960 -0.5593 0.3618
H -1.8598 0.7566 -0.7470
H -0.9806 -1.2583 -2.0063
H -2.5920 -1.5357 -1.3243
H -2.7763 -2.9557 0.5384
H -1.0912 -5.3549 2.8763
H 0.0292 -4.3362 -0.1287
H -0.6503 -1.4524 2.1180
H -2.2899 -1.8206 2.6520
H -3.2383 -0.4895 0.8133
H -0.9011 2.0877 3.6488
H 0.0235 1.2397 2.3611
H -0.7232 0.3156 3.7129
H 2.3392 1.4229 0.1376
H 4.0311 1.5707 -1.5156
H 2.5938 2.2281 -2.3166
H 2.2374 0.0833 -3.4893
H 3.9308 0.5441 -3.7141
H 3.1027 -2.3200 -1.0181
H 1.7467 -1.5533 -1.9066

Rotational constants (GHz): 0.242, 0.191, 0.120

### CCO[C@H](N[C@@H]1CO[C@H](B(O)O)C[C@@H]1S(C)(=O)=O)[C@H]1CCOCO1, C13H26BNO8S

50
C13H26BNO8S
C -1.7161 2.3960 3.5506
C -1.8692 1.1384 2.7324
O -1.6213 1.4658 1.3727
C -1.6389 0.3382 0.5305
N -0.4333 -0.4656 0.6104
C 0.8036 0.1998 0.9898
C 1.2113 1.2825 -0.0037
O 1.4064 0.7698 -1.3062
C 2.4465 -0.2082 -1.3596
B 2.5570 -0.6726 -2.8704
O 3.4594 -1.6387 -3.1862
O 1.7637 -0.1261 -3.8229
C 2.1807 -1.3755 -0.4022
C 1.9524 -0.8200 0.9980
S 1.6660 -2.0663 2.2479
C 3.2018 -2.9306 2.3636
O 1.4475 -1.3801 3.4907
O 0.6755 -2.9964 1.7757
C -1.9133 0.8159 -0.8860
C -1.8449 -0.3164 -1.9118
C -2.8198 0.0276 -3.0374
O -2.8662 1.4422 -3.1924
C -3.4946 2.0328 -2.0821
O -3.2398 1.3338 -0.8916
H -0.7012 2.7818 3.4688
H -2.4058 3.1609 3.1995
H -1.9237 2.1909 4.5996
H -1.1686 0.3680 3.0725
H -2.8827 0.7330 2.8221
H -2.4773 -0.3154 0.8021
H -0.5829 -1.2883 1.1764
H 0.7521 0.6753 1.9763
H 2.1376 1.7492 0.3559
H 0.4459 2.0497 -0.0664
H 3.3896 0.2716 -1.0525
H 3.4476 -1.8498 -4.1224
H 1.1914 0.5418 -3.4308
H 1.2973 -1.9308 -0.7144
H 3.0405 -2.0456 -0.4374
H 2.8477 -0.3004 1.3541
H 3.4248 -3.4093 1.4149
H 3.0460 -3.6814 3.1350
H 3.9845 -2.2393 2.6621
H -1.2175 1.6140 -1.1576
H -0.8262 -0.4155 -2.2801
H -2.1201 -1.2661 -1.4491
H -2.5002 -0.3757 -3.9942
H -3.8214 -0.3516 -2.8165
H -4.5815 2.0316 -2.1962
H -3.1100 3.0549 -2.0309

Rotational constants (GHz): 0.246, 0.185, 0.123

### CCO[C@H](N[C@@H]1CO[C@H](B(O)O)C[C@@H]1S(C)(=O)=O)[C@@H]1CCOCO1, C13H26BNO8S

50
C13H26BNO8S
C -1.4252 0.9738 -4.1116
C -0.9855 -0.1680 -3.2279
O -0.0711 0.3471 -2.2715
C 0.2867 -0.5744 -1.2325
N 0.1535 0.0247 0.0552
C -1.1484 0.6098 0.3335
C -1.1062 2.1314 0.2703
O -0.2143 2.6430 1.2491
C -0.6467 2.3383 2.5819
B 0.3662 3.0527 3.5686
O 1.3801 3.8120 3.0859
O 0.1987 2.8822 4.9056
C -0.7260 0.8261 2.7980
C -1.6262 0.2135 1.7345
S -1.7219 -1.5782 1.8664
C -3.0456 -1.8094 3.0197
O -2.1682 -2.0795 0.5940
O -0.5372 -2.0986 2.4786
C 1.7273 -1.0127 -1.4476
C 1.9978 -1.5684 -2.8372
C 3.4190 -2.1052 -2.8758
O 3.6275 -3.0330 -1.8228
C 3.3537 -2.4298 -0.5901
O 2.0274 -2.0014 -0.4775
H -0.5684 1.4148 -4.6176
H -1.9093 1.7482 -3.5187
H -2.1290 0.6204 -4.8637
H -0.5148 -0.9547 -3.8252
H -1.8425 -0.6160 -2.7139
H -0.3768 -1.4425 -1.2796
H 0.8942 0.6895 0.2365
H -1.8662 0.2461 -0.4015
H -2.1064 2.5526 0.4314
H -0.7287 2.4458 -0.6998
H -1.6538 2.7612 2.7206
H 1.3448 3.8230 2.1239
H 0.8652 3.3484 5.4148
H 0.2634 0.3747 2.7162
H -1.0944 0.6272 3.8052
H -2.6579 0.5576 1.8630
H -3.1075 -2.8834 3.1793
H -2.7995 -1.3089 3.9528
H -3.9718 -1.4338 2.5947
H 2.3760 -0.1357 -1.2855
H 1.8666 -0.7889 -3.5878
H 1.3002 -2.3826 -3.0403
H 4.1346 -1.2782 -2.7783
H 3.6271 -2.6342 -3.8022
H 3.5130 -3.1771 0.1791
H 4.0265 -1.5694 -0.4501

Rotational constants (GHz): 0.255, 0.136, 0.130

### CCO[C@H](N[C@@H]1CSCC[C@H]1SC)c1cnoc1, C12H20N2O2S2

38
C12H20N2O2S2
C -2.8756 -0.9036 3.1977
C -2.5652 -1.3225 1.7818
O -1.8238 -0.2773 1.1697
C -1.4621 -0.5544 -0.1819
N -0.3054 0.1846 -0.5766
C 0.8802 -0.0383 0.2471
C 1.0266 0.9954 1.3660
S 1.1595 2.6754 0.7133
C 2.6105 2.4035 -0.3332
C 2.4044 1.2682 -1.3243
C 2.1207 -0.0782 -0.6572
S 3.5294 -0.7009 0.3162
C 4.5962 -1.2397 -1.0308
C -2.5974 -0.2246 -1.1000
C -2.7173 -0.4765 -2.4946
N -3.8397 -0.0232 -2.9858
O -4.5095 0.5547 -1.9105
C -3.7507 0.4232 -0.8119
H -1.9552 -0.7094 3.7452
H -3.4763 0.0039 3.2030
H -3.4276 -1.6886 3.7121
H -1.9728 -2.2444 1.7691
H -3.4866 -1.5125 1.2223
H -1.2198 -1.6225 -0.2514
H -0.5164 1.1756 -0.6331
H 0.7801 -1.0223 0.7123
H 0.1396 0.9775 1.9949
H 1.9028 0.7790 1.9793
H 2.7823 3.3434 -0.8551
H 3.4708 2.2044 0.3057
H 1.5659 1.5046 -1.9836
H 3.2923 1.1782 -1.9543
H 1.9268 -0.8245 -1.4294
H 5.4645 -1.7098 -0.5756
H 4.9305 -0.4008 -1.6367
H 4.0842 -1.9689 -1.6556
H -2.0172 -0.9646 -3.1518
H -4.1488 0.8357 0.0977

Rotational constants (GHz): 0.488, 0.189, 0.176

### CCO[C@H](NC[C@H]1CCCCS1)[Si](C)(C)[C@H]1CCCOC1, C16H33NO2SSi

54
C16H33NO2SSi
C 3.2619 -3.1479 -1.2626
C 2.0209 -2.3074 -1.0896
O 2.2270 -1.4352 0.0102
C 1.1428 -0.5109 0.2390
N 1.5051 0.8569 -0.0136
C 1.9626 1.1446 -1.3718
C 0.7904 1.2128 -2.3429
C -0.1441 2.3772 -2.0499
C -1.3449 2.4206 -2.9883
C -0.9488 2.5701 -4.4530
C -0.0714 1.4221 -4.9276
S 1.4860 1.3106 -4.0156
Si 0.5492 -0.7436 2.0259
C 1.9392 -0.2645 3.1784
C 0.1237 -2.5507 2.2380
C -0.9427 0.3672 2.2964
C -2.1627 -0.0225 1.4272
C -3.1408 -0.8506 2.2522
C -3.6539 -0.0178 3.4291
O -2.6978 0.9359 3.8758
C -1.3782 0.4312 3.7646
H 3.1447 -3.8282 -2.1050
H 3.4517 -3.7331 -0.3647
H 4.1248 -2.5107 -1.4471
H 1.1486 -2.9444 -0.9006
H 1.8185 -1.7262 -1.9965
H 0.3292 -0.7737 -0.4474
H 2.2113 1.1491 0.6485
H 2.6932 0.4067 -1.7216
H 2.4601 2.1159 -1.3625
H 0.2220 0.2783 -2.2928
H -0.4793 2.2898 -1.0143
H 0.4260 3.3071 -2.1330
H -1.9248 1.4993 -2.8678
H -2.0022 3.2423 -2.7007
H -0.4129 3.5111 -4.5955
H -1.8468 2.6070 -5.0740
H -0.6018 0.4720 -4.8307
H 0.2088 1.5414 -5.9732
H 2.1606 0.8030 3.1237
H 2.8465 -0.8155 2.9283
H 1.6822 -0.4909 4.2147
H -0.2099 -2.7713 3.2533
H 1.0043 -3.1610 2.0326
H -0.6668 -2.8602 1.5522
H -0.6190 1.3695 1.9999
H -2.6690 0.8810 1.0822
H -1.8637 -0.5727 0.5317
H -3.9870 -1.1803 1.6492
H -2.6400 -1.7503 2.6140
H -3.9408 -0.6682 4.2628
H -4.5268 0.5628 3.1332
H -1.3258 -0.5540 4.2490
H -0.7394 1.1065 4.3304

Rotational constants (GHz): 0.317, 0.154, 0.118

### CCO[C@H](NC[C@@H]1CCCCS1)[Si](C)(C)[C@@H]1CCCOC1, C16H33NO2SSi

54
C16H33NO2SSi
C -2.3495 2.6865 1.2347
C -2.5088 1.5800 0.2094
O -1.7599 0.4143 0.5275
C -0.3392 0.5356 0.3374
N 0.0791 0.7591 -1.0221
C -0.4214 -0.2022 -1.9927
C -0.0645 0.2051 -3.4157
C 1.4357 0.3533 -3.6333
C 1.7970 0.6980 -5.0740
C 1.1938 2.0205 -5.5329
C -0.3251 2.0036 -5.4783
S -0.9609 1.7414 -3.8062
Si 0.4105 -1.0134 1.1588
C 2.1959 -1.1444 0.6291
C -0.5461 -2.5539 0.7028
C 0.3251 -0.7429 3.0230
C 1.1693 -1.7609 3.8042
C 1.0165 -1.5389 5.3060
C -0.4545 -1.5132 5.6813
O -1.1560 -0.5187 4.9605
C -1.1016 -0.7637 3.5624
H -1.3305 3.0691 1.2658
H -3.0069 3.5192 0.9852
H -2.6116 2.3245 2.2279
H -3.5457 1.2499 0.1712
H -2.2449 1.9384 -0.7914
H 0.0255 1.4003 0.9069
H -0.1335 1.7006 -1.3294
H -1.5055 -0.3467 -1.9168
H 0.0479 -1.1697 -1.7939
H -0.4522 -0.5657 -4.0882
H 1.9114 -0.5912 -3.3518
H 1.8192 1.1176 -2.9565
H 2.8822 0.7370 -5.1756
H 1.4482 -0.1013 -5.7361
H 1.5058 2.2299 -6.5586
H 1.5645 2.8334 -4.9049
H -0.7230 1.2211 -6.1278
H -0.7462 2.9538 -5.8038
H 2.2681 -1.1909 -0.4584
H 2.6716 -2.0347 1.0427
H 2.7648 -0.2729 0.9567
H -0.3498 -2.8684 -0.3222
H -1.6170 -2.3744 0.8002
H -0.2771 -3.3834 1.3597
H 0.7326 0.2575 3.2206
H 0.8324 -2.7753 3.5612
H 2.2195 -1.6991 3.5143
H 1.5254 -2.3228 5.8709
H 1.4648 -0.5826 5.5840
H -0.5934 -1.2822 6.7357
H -0.9057 -2.4956 5.4814
H -1.7159 0.0007 3.0935
H -1.5603 -1.7413 3.3553

Rotational constants (GHz): 0.558, 0.114, 0.101